Conformers (calculated, gas phase, atoms numbered as in the SMILES, hydrogens last, ±0.1 kcal/mol)

N#CC/C=N\CCC#N

conformer: shape, ΔE (kcal/mol)
- 1: C2-C3-C4-N5 -161°; C4-N5-C6-C7 -106°; N5-C6-C7-C8 67°, 0.00
- 2: C2-C3-C4-N5 106°; C4-N5-C6-C7 104°; N5-C6-C7-C8 -67°, 0.16
- 3: C2-C3-C4-N5 179°; C4-N5-C6-C7 -180°; N5-C6-C7-C8 180°, 0.85
- 4: C2-C3-C4-N5 104°; C4-N5-C6-C7 -162°; N5-C6-C7-C8 -177°, 1.73

N#CC/C=N\CCC(=O)O

- 1: C2-C3-C4-N5 180°; C4-N5-C6-C7 121°; N5-C6-C7-C8 -72°; C6-C7-C8-O9 -16°; C7-C8-O10-H18 179°, 0.00
- 2: C2-C3-C4-N5 69°; C4-N5-C6-C7 122°; N5-C6-C7-C8 -72°; C6-C7-C8-O9 -14°; C7-C8-O10-H18 178°, 0.16
- 3: C2-C3-C4-N5 -65°; C4-N5-C6-C7 112°; N5-C6-C7-C8 174°; C6-C7-C8-O9 0°; C7-C8-O10-H18 -179°, 2.47
- 4: C2-C3-C4-N5 69°; C4-N5-C6-C7 129°; N5-C6-C7-C8 -64°; C6-C7-C8-O9 146°; C7-C8-O10-H18 -177°, 2.76

N#CC/C=N\Cc1ccc(F)cc1

- 1: C2-C3-C4-N5 -180°; C4-N5-C6-C7 82°; N5-C6-C7-C8 44°, 0.00
- 2: C2-C3-C4-N5 78°; C4-N5-C6-C7 84°; N5-C6-C7-C8 42°, 0.30

N#CC/C=N/Cc1ccncc1

- 1: C2-C3-C4-N5 128°; C4-N5-C6-C7 -125°; N5-C6-C7-C8 -33°, 0.00
- 2: C2-C3-C4-N5 -129°; C4-N5-C6-C7 122°; N5-C6-C7-C8 51°, 0.03
- 3: C2-C3-C4-N5 128°; C4-N5-C6-C7 -126°; N5-C6-C7-C8 4°, 0.16
- 4: C2-C3-C4-N5 130°; C4-N5-C6-C7 128°; N5-C6-C7-C8 -162°, 0.17
- 5: C2-C3-C4-N5 -124°; C4-N5-C6-C7 -117°; N5-C6-C7-C8 -136°, 0.31

N#CC/C=N\Cc1ccncc1

- 1: C2-C3-C4-N5 -160°; C4-N5-C6-C7 -72°; N5-C6-C7-C8 -33°, 0.00
- 2: C2-C3-C4-N5 -171°; C4-N5-C6-C7 91°; N5-C6-C7-C8 6°, 0.01
- 3: C2-C3-C4-N5 -78°; C4-N5-C6-C7 -83°; N5-C6-C7-C8 153°, 0.15
- 4: C2-C3-C4-N5 73°; C4-N5-C6-C7 77°; N5-C6-C7-C8 -145°, 0.15

N#CCC/N=C\C1CCC1

- 1: C2-C3-C4-N5 67°; C3-C4-N5-C6 -124°; N5-C6-C7-C8 80°, 0.00
- 2: C2-C3-C4-N5 -69°; C3-C4-N5-C6 110°; N5-C6-C7-C8 79°, 0.05
- 3: C2-C3-C4-N5 -180°; C3-C4-N5-C6 -164°; N5-C6-C7-C8 -171°, 0.41
- 4: C2-C3-C4-N5 -179°; C3-C4-N5-C6 -173°; N5-C6-C7-C8 104°, 0.42
- 5: C2-C3-C4-N5 180°; C3-C4-N5-C6 177°; N5-C6-C7-C8 -179°, 0.47